Proton affinities, computed (isolated molecules, 298.15 K, ±0.03 eV)

Oc1ccc(C(F)F)c2c(F)cccc12

ion formed: atom | proton affinity (eV)
[OH2+]c1ccc(C(F)F)c2c(F)cccc12: O | 7.463

C=CCNS(=O)(=O)c1cccc(SC)c1

C=CCNS(=O)(=[OH+])c1cccc(SC)c1: O | 8.680
C=CCNS(=O)(=O)c1cccc([SH+]C)c1: S | 8.499